## Geometry, computed (gas phase, Å, at the energy minimum)

35
C13H20N2
C -2.3106 3.0711 1.2202
C -1.6586 -0.4093 -1.5490
H -2.0241 -1.2086 -2.2130
H -2.7656 4.0352 1.0404
H -3.3956 2.1027 -0.3562
C 0.5564 -0.0316 -2.4563
N -0.2281 -0.5199 -1.3302
H 2.0786 -0.2649 1.5390
H 3.0972 0.6164 0.3819
C -2.6647 1.9803 0.4341
H 1.5729 -3.1634 -0.1942
H 1.3517 0.4463 0.0915
C -2.0940 0.7261 0.6510
H -0.5757 -2.5748 -0.8975
H -0.0744 1.5485 3.2553
H 0.3106 1.0142 -2.6367
H -1.8414 0.5410 -2.0528
H 1.6159 -0.1132 -2.2223
C -1.3756 2.9203 2.2389
H 3.9033 -2.8047 -0.4411
H -1.0994 3.7663 2.8524
H -0.7034 -0.3801 1.8456
C -2.4434 -0.4344 -0.2384
C 1.3977 -2.1201 -0.4267
C 3.6900 -1.9471 0.1934
N 2.5011 -1.2666 -0.2813
C 2.2403 -0.0496 0.4739
C -1.1601 0.5866 1.6758
H 0.3616 -0.6043 -3.3724
H 4.5372 -1.2657 0.1446
H -3.5085 -0.4166 -0.4776
H -2.2476 -1.3714 0.2846
C -0.8022 1.6739 2.4654
C 0.1720 -1.7890 -0.8738
H 3.5864 -2.2936 1.2314
SMILES: CN(C)/C=C\N(C)CCc1ccccc1

23
C6H7F3N4O3
C 1.7629 2.2699 0.9331
C -1.9964 1.2938 -0.4556
C 1.4409 0.9164 1.4796
H -0.3821 -3.2097 -3.1532
C 1.1501 -0.2337 0.5068
H 1.4985 -1.2995 2.0439
N -0.6368 -1.3904 -0.6772
N -0.0084 -1.6131 -1.8220
H 2.7631 2.2235 0.4976
H 1.7515 3.0058 1.7304
F -2.7183 0.4844 -1.2200
F -2.5314 1.2772 0.7640
H 1.6961 -0.1012 -0.4278
C -0.6206 -2.7101 -2.2332
N -1.5764 -3.1335 -1.3736
C -0.3474 -0.2760 0.1872
O -0.6844 0.9527 -0.4354
H 1.0748 2.5438 0.1374
H -0.9294 -0.4400 1.0926
F -2.0748 2.5178 -0.9377
O 1.5019 -1.4522 1.0884
O 1.4418 0.6542 2.6626
N -1.5751 -2.2800 -0.3878
SMILES: CC(=O)[C@@H](O)[C@@H](OC(F)(F)F)n1ncnn1

44
C16H20N4O2S2
C 1.2354 -4.7211 0.5258
O 1.6029 -0.9093 2.8862
C 0.8222 -3.3338 1.0018
H -3.8057 5.0571 -1.8715
C -1.0657 3.1726 -1.2887
C 0.4870 1.0388 1.9364
H 2.1990 -3.2201 2.6504
H 0.9092 -6.7905 1.0817
O -0.5025 -1.5879 3.2980
H -1.7688 6.2967 -5.3975
H 0.5261 0.4664 3.9984
C 0.6258 -1.8381 2.9548
N -0.4561 2.4337 -0.3226
N -2.3320 4.7065 -3.2720
N 1.3225 1.9395 -1.8619
H 0.6868 -4.2408 4.3433
H -0.6368 -4.2068 3.1913
C -2.2953 3.8149 -1.0252
H 1.7959 -5.8082 3.0051
C 0.6818 1.8728 -0.6566
H -0.5088 -5.7635 1.2289
S -0.4752 4.2937 -5.1225
H 1.2286 2.7170 -3.7460
S 1.5665 0.9031 0.4920
N 0.8158 -5.6415 2.8109
H -1.3448 5.4863 -6.9291
H 0.2763 2.0910 2.1165
C 0.7306 2.6541 -2.7851
H 0.9659 -4.8551 -0.5232
C 1.1904 0.4417 3.1369
H -2.6692 4.8568 -5.9127
C 0.4454 -4.3152 3.2831
C 0.5737 -5.7979 1.3805
H -0.4522 0.5280 1.7407
C 1.1175 -3.1829 2.5016
H -0.2524 -3.1984 0.8477
C -1.6997 5.3436 -5.9114
H 2.3225 -4.8222 0.5958
H 1.3346 -2.5534 0.4377
H -2.7562 3.7173 -0.0543
C -1.1902 4.1128 -3.5295
C -2.8646 4.5482 -2.0293
C -0.4976 3.3195 -2.5657
H 2.1112 0.9745 3.3590
SMILES: CSc1nccc2nc(SCCOC(=O)[C@@H]3CCCNC3)ncc12

19
C8H6ClF3O
C -2.5094 0.0256 -0.8776
H -0.3362 -0.6352 -2.3081
H 0.7993 0.5245 2.3589
C -1.0934 -0.0250 -0.3949
C 2.9832 -0.0547 0.8808
H -2.6737 -0.6796 -1.6902
C 0.5468 0.2755 1.3388
C -0.7766 0.3021 0.9196
H -4.2783 -0.0962 -0.1528
Cl -2.8171 1.6448 -1.6550
C -0.0863 -0.3826 -1.2861
F 3.1150 -0.3281 2.1826
F 3.5366 1.1501 0.6787
H -1.5638 0.5697 1.6078
C 1.2371 -0.4098 -0.8714
C 1.5489 -0.0795 0.4427
H 2.0201 -0.6917 -1.5596
O -3.3793 -0.1704 0.1772
F 3.7270 -0.9397 0.2086
SMILES: O[C@@H](Cl)c1ccc(C(F)(F)F)cc1